Computed conformers of Nc1cc(CCC[C@H]2C[C@H]3CCCCOC[C@H]23)ncn1 (gas phase, atoms numbered as in the SMILES, hydrogens last, machine-learned potential, ±0.1 kcal/mol):

{"conformer": "1", "shape": "H21-N1-C2-C3 166°; C3-C4-C5-C6 -119°; C4-C5-C6-C7 62°; C5-C6-C7-C8 -177°; C6-C7-C8-C9 67°", "energy_above_the_lowest_kcal_per_mol": 0.00}
{"conformer": "2", "shape": "H21-N1-C2-C3 167°; C3-C4-C5-C6 129°; C4-C5-C6-C7 -62°; C5-C6-C7-C8 -67°; C6-C7-C8-C9 80°", "energy_above_the_lowest_kcal_per_mol": 0.68}
{"conformer": "3", "shape": "H21-N1-C2-C3 166°; C3-C4-C5-C6 107°; C4-C5-C6-C7 175°; C5-C6-C7-C8 63°; C6-C7-C8-C9 63°", "energy_above_the_lowest_kcal_per_mol": 0.79}
{"conformer": "4", "shape": "H21-N1-C2-C3 166°; C3-C4-C5-C6 117°; C4-C5-C6-C7 -60°; C5-C6-C7-C8 -60°; C6-C7-C8-C9 -166°", "energy_above_the_lowest_kcal_per_mol": 0.82}
{"conformer": "5", "shape": "H21-N1-C2-C3 23°; C3-C4-C5-C6 3°; C4-C5-C6-C7 180°; C5-C6-C7-C8 -177°; C6-C7-C8-C9 -172°", "energy_above_the_lowest_kcal_per_mol": 1.06}